Computed tautomers (isolated molecules, 298.15 K, from a machine-learned potential, ±0.3 kcal/mol):

{"tautomer_a": "SC=CCl", "tautomer_b": "S=CCCl", "delta_h_a_to_b_kcal_per_mol": 3.6, "delta_g_a_to_b_kcal_per_mol": 3.3}
{"tautomer_a": "O=c1nn[nH]s1", "tautomer_b": "Oc1nnns1", "delta_h_a_to_b_kcal_per_mol": -3.8, "delta_g_a_to_b_kcal_per_mol": -3.2}
{"tautomer_a": "O=c1[nH]nns1", "tautomer_b": "Oc1nnns1", "delta_h_a_to_b_kcal_per_mol": 8.3, "delta_g_a_to_b_kcal_per_mol": 8.4}
{"tautomer_a": "C=C1NC=CC=C1C#N", "tautomer_b": "Cc1ncccc1C#N", "delta_h_a_to_b_kcal_per_mol": -21.2, "delta_g_a_to_b_kcal_per_mol": -21.8}